Conformers (calculated, isolated molecules, atoms numbered as in the SMILES, hydrogens last, from a machine-learned potential, ±0.4 kJ/mol):

O=C(N[C@H]1Cc2snc(S)c21)N1CCC[C@@H]2CCCC[C@@H]21:

conformer: shape | relative energy (kJ/mol)
1: O1-C2-N3-C4 8°; C2-N3-C4-C5 -175°; N8-C9-S10-H26 176°; O1-C2-N12-C13 2°; C15 on C16 axial; N12 on C21 equatorial | 0.0
2: O1-C2-N3-C4 7°; C2-N3-C4-C5 69°; N8-C9-S10-H26 -2°; O1-C2-N12-C13 177°; C15 on C16 axial; N12 on C21 equatorial | 3.0
3: O1-C2-N3-C4 10°; C2-N3-C4-C5 73°; N8-C9-S10-H26 0°; O1-C2-N12-C13 3°; C15 on C16 axial; N12 on C21 equatorial | 3.3
4: O1-C2-N3-C4 -124°; C2-N3-C4-C5 -120°; N8-C9-S10-H26 -6°; O1-C2-N12-C13 4°; C15 on C16 axial; N12 on C21 equatorial | 4.1
5: O1-C2-N3-C4 8°; C2-N3-C4-C5 70°; N8-C9-S10-H26 -180°; O1-C2-N12-C13 177°; C15 on C16 axial; N12 on C21 equatorial | 4.9

CCOC(=O)[C@H](O)F:

1: C1-C2-O3-C4 179°; C2-O3-C4-O5 2°; O3-C4-C6-O7 -163°; C4-C6-O7-H15 -27°; hydrogen bond O7-H···O5 2.14 Å | 0.0
2: C1-C2-O3-C4 82°; C2-O3-C4-O5 4°; O3-C4-C6-O7 -161°; C4-C6-O7-H15 -27°; hydrogen bond O7-H···O5 2.14 Å | 0.0
3: C1-C2-O3-C4 -82°; C2-O3-C4-O5 1°; O3-C4-C6-O7 -162°; C4-C6-O7-H15 -28°; hydrogen bond O7-H···O5 2.15 Å | 0.7

NC(=O)CNc1nc(F)nnc1F:

1: H14-N1-C2-O3 -1°; N1-C2-C4-N5 -180°; C2-C4-N5-C6 177°; C4-N5-C6-N7 1° | 0.0
2: H14-N1-C2-O3 5°; N1-C2-C4-N5 79°; C2-C4-N5-C6 -86°; C4-N5-C6-N7 0°; hydrogen bond N1-H···N7 2.26 Å | 6.4
3: H14-N1-C2-O3 -9°; N1-C2-C4-N5 -1°; C2-C4-N5-C6 -90°; C4-N5-C6-N7 7° | 13.1